Electron affinities of radicals, calculated (isolated molecules, 298.15 K, ±2 kJ/mol)

radical	anion	electron affinity (kJ/mol)
[CH2]C(=O)NCC(C)CC(N)=O	[CH2-]C(=O)NCC(C)CC(N)=O	206.8
CC(=O)[N]CC(C)CC(N)=O	CC(=O)[N-]CC(C)CC(N)=O	316.4
CC(=O)NCC(C)[CH]C(N)=O	CC(=O)NCC(C)[CH-]C(N)=O	214.6
CC(=O)NCC(C)CC([NH])=O	CC(=O)NCC(C)CC([NH-])=O	330.6